Enthalpies of isomers (calculated, isolated molecules, 298.15 K)

C16H25N5O (±0.3 kcal/mol)

isomer: relative enthalpy (kcal/mol)
- C#C[C@@H]1CNCC[C@@H]1/N=N\[C@@H]1NC[C@H]2[C@@H]1CCN[C@H]2C(C)=O: 10.4
- C#C[C@@H]1CNCC[C@@H]1/N=N/[C@@H]1NC[C@H]2[C@@H]1CCN[C@H]2C(C)=O: 0.2
- C#C[C@@H]1CNCC[C@@H]1/N=N/[C@H]1NC[C@@H]2[C@@H]1CCN[C@H]2C(C)=O: 0.0

C15H20FNO2S (±0.9 kcal/mol)

- CCO/C=C/[C@@H](C(=O)c1cscn1)C1(F)CCCCC1: 15.4
- O[C@@H](COc1cc(F)ccn1)[C@@H]1C[C@H]2CCSC[C@@H]2C1: 0.0

C13H13NO (±0.2 kcal/mol)

- C#Cc1cccc(/C=C\CNC(C)=O)c1: 1.9
- C#Cc1cccc(/C=C/CNC(C)=O)c1: 0.0

C5H10O3 (±0.18 kcal/mol)

- COCCO/C=C/O: 6.4
- COCCO/C=C\O: 0.0

C14H21ClN2O (±0.3 kcal/mol)

- NCN1CC[C@@](CO)(Cc2ccccc2)[C@@H](Cl)C1: 0.6
- NCN1CC[C@@](CO)(Cc2ccccc2)[C@H](Cl)C1: 0.0

C11H10N4 (±0.2 kcal/mol)

- C(=N/c1cccc2nncnc12)/C1CC1: 1.4
- C(=N\c1cccc2nncnc12)/C1CC1: 0.0

C8H12O2S (±0.2 kcal/mol)

- O=C[C@@H]1CCC[C@H]2SOC[C@H]12: 4.2
- O=C[C@@H]1CCC[C@@H]2SOC[C@H]12: 3.1
- O=C[C@@H]1CCC[C@@H]2SOC[C@@H]12: 2.6
- O=C[C@@H]1CCC[C@H]2SOC[C@@H]12: 0.0

C12H15N3O2 (±0.3 kcal/mol)

- C#Cc1cc(CN[C@@H](C)O/C=N\O)cc(C)n1: 1.1
- C#Cc1cc(CN[C@@H](C)O/C=N/O)cc(C)n1: 0.0